**Calculated isomers (isolated molecules, 298.15 K)**

**C12H15FS (±1 kJ/mol)**

isomer: ΔH relative to the lowest isomer listed (kJ/mol)
CS[C@H]1CC[C@@H](c2ccc(F)cc2)C1: 0.0
CS[C@H]1CC[C@H](c2ccc(F)cc2)C1: 2.6

**C9H13F3O3 (±3 kJ/mol)**

CC(=O)CC[C@H](CC(F)(F)F)OC(C)=O: 0.0
CC(C)(C)C(=O)CCC(=O)OC(F)(F)F: 11.9
O=C(O)[C@H]1CCCC[C@@H](C(F)(F)F)CO1: 47.6
C=C[C@H](OC/C=C/CCO)OC(F)(F)F: 238.6

**C12H15NO2 (±1 kJ/mol)**

CO/C=C/c1cc([C@H](C)C(C)=O)ccn1: 0.0
CO/C=C\c1cc([C@H](C)C(C)=O)ccn1: 8.7

**C14H10N2O (±3 kJ/mol)**

CC(=O)c1cccnc1-c1ccc(C#N)cc1: 0.0
N#Cc1ccc([C@H](C#N)Cc2ccco2)cc1: 73.6
N#Cc1ccc(C[C@H](C#N)c2ccco2)cc1: 75.5
c1ccc2cc(Oc3ccnnc3)ccc2c1: 95.3

**C8H15NS (±0.8 kJ/mol)**

C1CC[C@H]2CCS[C@H]2NC1: 0.0
C1CC[C@H]2CCS[C@@H]2NC1: 4.7

**C6H10S (±1.4 kJ/mol)**

CC1=CCC[C@H]1S: 0.0
C1CC([C@H]2CS2)C1: 97.2
S=CCC1CCC1: 108.4
C#CC(C)(C)CS: 123.8